Conformers of N#CCCC[C@H](Cl)c1ccc(Cl)cc1, computed (gas phase, atoms numbered as in the SMILES, hydrogens last, from a machine-learned potential, ±0.4 kJ/mol)

conformer: shape, energy above the lowest (kJ/mol)
- 1: C2-C3-C4-C5 -51°; C3-C4-C5-C6 -51°; C4-C5-C6-Cl7 -56°; C5-C6-C8-C9 -103°, 0.0
- 2: C2-C3-C4-C5 62°; C3-C4-C5-C6 -179°; C4-C5-C6-Cl7 -63°; C5-C6-C8-C9 -112°, 2.6
- 3: C2-C3-C4-C5 -70°; C3-C4-C5-C6 77°; C4-C5-C6-Cl7 -179°; C5-C6-C8-C9 -118°, 3.2
- 4: C2-C3-C4-C5 62°; C3-C4-C5-C6 -178°; C4-C5-C6-Cl7 -176°; C5-C6-C8-C9 -123°, 3.3
- 5: C2-C3-C4-C5 -63°; C3-C4-C5-C6 178°; C4-C5-C6-Cl7 -177°; C5-C6-C8-C9 -115°, 3.7